Acidities, calculated (gas phase, 298.15 K, ±0.5 kcal/mol)

**C=CCC(O)C(O)CC(F)(F)F**

ion formed: atom, deprotonation enthalpy (kcal/mol)
C=CCC([O-])C(O)CC(F)(F)F: O, 351.3
C=CCC(O)C([O-])CC(F)(F)F: O, 352.4

**NC=CC(=O)CC1CCC1**

[NH-]C=CC(=O)CC1CCC1: N, 353.6
NC=CC(=O)[CH-]C1CCC1: C, 364.8

**O=C1OCC1C1CC1**

O=C1OC[C-]1C1CC1: C, 367.7

**CP(C)CC(=O)SCCF**

CP(C)[CH-]C(=O)SCCF: C, 345.0

**CN(C)C(O)C(=O)OC[N+](=O)[O-]**

CN(C)C(O)C(=O)O[CH-][N+](=O)[O-]: C, 347.8
CN(C)C([O-])C(=O)OC[N+](=O)[O-]: O, 353.4
CN(C)[C-](O)C(=O)OC[N+](=O)[O-]: C, 356.5

**CSCNS(=O)(=O)CBr**

CSC[N-]S(=O)(=O)CBr: N, 333.0
CSCNS(=O)(=O)[CH-]Br: C, 352.5

**CC(=O)COC(=O)C(O)Br**

[CH2-]C(=O)COC(=O)C(O)Br: C, 344.7
CC(=O)[CH-]OC(=O)C(O)Br: C, 350.6
CC(=O)COC(=O)[C-](O)Br: C, 357.6

**CC(C)(C)CC(O)CCl**

CC(C)(C)CC([O-])CCl: O, 361.5